**Tautomeric equilibria (calculated, gas phase, 298.15 K, ±1.4 kJ/mol)**

| tautomer A | tautomer B | ΔH (A to B) (kJ/mol) | ΔG (A to B) (kJ/mol) | B at equilibrium (%) |
| --- | --- | --- | --- | --- |
| CC(O)=C(F)F | CC(=O)C(F)F | -64.8 | -67.3 | >99 |
| C=C(O)C(F)F | CC(=O)C(F)F | -40.0 | -41.6 | >99 |
| C=C(O)N=C[OH+][O-] | CC(=O)NC=[O+][O-] | -229.4 | -229.3 | >99 |
| CC(=O)N=C[OH+][O-] | CC(=O)NC=[O+][O-] | -171.6 | -167.9 | >99 |
| C=C(O)NC=[O+][O-] | CC(=O)NC=[O+][O-] | -77.5 | -79.8 | >99 |
| C=CCCC(C)=C(O)O | C=CCCC(C)C(=O)O | -102.4 | -101.3 | >99 |
| O=C(O)C(F)=C(O)O | O=C(O)C(F)C(=O)O | -34.5 | -36.7 | >99 |
| Nc1cnc(=O)[nH]c1 | Nc1cnc(O)nc1 | -22.2 | -20.3 | >99 |
| CP(C)C1=C(O)C1 | CP(C)C1CC1=O | -80.6 | -79.1 | >99 |
| CP(C)C1C=C1O | CP(C)C1CC1=O | -102.1 | -101.4 | >99 |
| O=CNCCC(=O)O | O=C(O)CCN=CO | 52.1 | 52.4 | <1 |
| O=CNCC=C(O)O | O=C(O)CCN=CO | -30.1 | -34.2 | >99 |
| COCC=CC=O | COCC=C=CO | 108.8 | 107.1 | <1 |